## Reaction enthalpies from bond strengths, calculated (gas phase, 298.15 K, bond dissociation enthalpies in kcal/mol, machine-learned potential, ±0.5 kcal/mol)

c1nc2c(s1)CCN2 + ClCl → Cl + ClC1Cc2scnc2N1; broken H-C in c1nc2c(s1)CCN2 90.9, Cl-Cl in ClCl 57.8; formed H-Cl in Cl 103.0, C-Cl in ClC1Cc2scnc2N1 79.4; ΔH 148.7 - 182.4 = -33.7 kcal/mol